## Conformers (calculated, gas phase, atoms numbered as in the SMILES, hydrogens last, ±0.4 kJ/mol)

### O=C(Nc1ncon1)[C@H]1NCC[C@H]2CCC[C@@H]21

| conformer | shape | relative energy (kJ/mol) |
| --- | --- | --- |
| 1 | O1-C2-N3-C4 1°; C2-N3-C4-N5 -1°; O1-C2-C9-N10 153°; C2 on C9 equatorial; C14 on C13 equatorial; C16 on C17 equatorial | 0.0 |
| 2 | O1-C2-N3-C4 2°; C2-N3-C4-N5 -37°; O1-C2-C9-N10 -142°; C2 on C9 equatorial; C14 on C13 equatorial; C16 on C17 equatorial | 2.9 |
| 3 | O1-C2-N3-C4 -174°; C2-N3-C4-N5 172°; O1-C2-C9-N10 -106°; C2 on C9 equatorial; C14 on C13 equatorial; C16 on C17 equatorial | 3.3 |
| 4 | O1-C2-N3-C4 175°; C2-N3-C4-N5 38°; O1-C2-C9-N10 -112°; C2 on C9 equatorial; C14 on C13 equatorial; C16 on C17 equatorial | 5.4 |
| 5 | O1-C2-N3-C4 -1°; C2-N3-C4-N5 180°; O1-C2-C9-N10 -164°; hydrogen bond N3-H···N10 2.09 Å | 10.1 |

### O=C(Nc1ncon1)[C@H]1NCC[C@@H]2CCC[C@H]21

| conformer | shape | relative energy (kJ/mol) |
| --- | --- | --- |
| 1 | O1-C2-N3-C4 1°; C2-N3-C4-N5 176°; O1-C2-C9-N10 -150°; C2 on C9 axial; C14 on C13 equatorial; C16 on C17 equatorial | 0.0 |
| 2 | O1-C2-N3-C4 4°; C2-N3-C4-N5 -42°; O1-C2-C9-N10 -144°; C2 on C9 axial; C14 on C13 equatorial; C16 on C17 equatorial; hydrogen bond N3-H···N10 2.11 Å | 4.5 |
| 3 | O1-C2-N3-C4 180°; C2-N3-C4-N5 174°; O1-C2-C9-N10 -103°; C2 on C9 axial; C14 on C13 equatorial; C16 on C17 equatorial | 5.2 |
| 4 | O1-C2-N3-C4 178°; C2-N3-C4-N5 180°; O1-C2-C9-N10 -34°; C2 on C9 axial; C14 on C13 equatorial; C16 on C17 equatorial | 6.5 |
| 5 | O1-C2-N3-C4 -177°; C2-N3-C4-N5 -28°; O1-C2-C9-N10 -97°; C2 on C9 axial; C14 on C13 equatorial; C16 on C17 equatorial | 9.4 |

### O=C(Nc1ncon1)NC1CCCCC1

| conformer | shape | relative energy (kJ/mol) |
| --- | --- | --- |
| 1 | O1-C2-N3-C4 -179°; C2-N3-C4-N5 179°; O1-C2-N9-C10 4°; C2-N9-C10-C11 -157°; N9 on C10 equatorial; hydrogen bond N9-H···N8 1.99 Å | 0.0 |
| 2 | O1-C2-N3-C4 179°; C2-N3-C4-N5 3°; O1-C2-N9-C10 4°; C2-N9-C10-C11 -157°; N9 on C10 equatorial; hydrogen bond N9-H···N5 2.00 Å | 5.4 |
| 3 | O1-C2-N3-C4 177°; C2-N3-C4-N5 -177°; O1-C2-N9-C10 -2°; C2-N9-C10-C11 -76°; hydrogen bond N9-H···N8 1.98 Å | 25.2 |
| 4 | O1-C2-N3-C4 177°; C2-N3-C4-N5 -177°; O1-C2-N9-C10 -4°; C2-N9-C10-C11 -80°; hydrogen bond N9-H···N8 1.98 Å | 27.8 |
| 5 | O1-C2-N3-C4 176°; C2-N3-C4-N5 -179°; O1-C2-N9-C10 -4°; C2-N9-C10-C11 -81°; hydrogen bond N9-H···N8 1.97 Å | 27.9 |

### O=C(Nc1ncon1)Nc1nnco1

| conformer | shape | relative energy (kJ/mol) |
| --- | --- | --- |
| 1 | O1-C2-N3-C4 0°; C2-N3-C4-N5 180°; O1-C2-N9-C10 -179°; C2-N9-C10-N11 -1°; hydrogen bond N3-H···N11 1.93 Å | 0.0 |
| 2 | O1-C2-N3-C4 -180°; C2-N3-C4-N5 180°; O1-C2-N9-C10 0°; C2-N9-C10-N11 180°; hydrogen bond N9-H···N8 1.93 Å | 2.6 |
| 3 | O1-C2-N3-C4 -180°; C2-N3-C4-N5 0°; O1-C2-N9-C10 1°; C2-N9-C10-N11 179°; hydrogen bond N9-H···N5 1.92 Å | 4.2 |
| 4 | O1-C2-N3-C4 0°; C2-N3-C4-N5 -2°; O1-C2-N9-C10 -179°; C2-N9-C10-N11 -1°; hydrogen bond N3-H···N11 1.92 Å | 6.6 |
| 5 | O1-C2-N3-C4 -180°; C2-N3-C4-N5 -1°; O1-C2-N9-C10 0°; C2-N9-C10-N11 0°; hydrogen bond N9-H···N5 1.92 Å | 13.7 |

### O=C(Nc1ncon1)c1cnc(/C=N/O)cn1

| conformer | shape | relative energy (kJ/mol) |
| --- | --- | --- |
| 1 | O1-C2-N3-C4 -1°; C2-N3-C4-N5 -179°; O1-C2-C9-C10 -1°; N11-C12-C13-N14 -180°; C13-N14-O15-H22 -180° | 0.0 |
| 2 | O1-C2-N3-C4 0°; C2-N3-C4-N5 1°; O1-C2-C9-C10 0°; N11-C12-C13-N14 -180°; C13-N14-O15-H22 180° | 6.0 |
| 3 | O1-C2-N3-C4 0°; C2-N3-C4-N5 180°; O1-C2-C9-C10 0°; N11-C12-C13-N14 0°; C13-N14-O15-H22 -180° | 14.2 |
| 4 | O1-C2-N3-C4 0°; C2-N3-C4-N5 -1°; O1-C2-C9-C10 0°; N11-C12-C13-N14 1°; C13-N14-O15-H22 -180° | 20.1 |

### O=C(Nc1ncon1)c1cnc(/C=N\O)cn1

| conformer | shape | relative energy (kJ/mol) |
| --- | --- | --- |
| 1 | O1-C2-N3-C4 -1°; C2-N3-C4-N5 -179°; O1-C2-C9-C10 0°; N11-C12-C13-N14 180°; C13-N14-O15-H22 180° | 0.0 |
| 2 | O1-C2-N3-C4 0°; C2-N3-C4-N5 180°; O1-C2-C9-C10 0°; N11-C12-C13-N14 0°; C13-N14-O15-H22 0°; hydrogen bond O15-H···N11 1.77 Å | 3.3 |
| 3 | O1-C2-N3-C4 0°; C2-N3-C4-N5 4°; O1-C2-C9-C10 0°; N11-C12-C13-N14 -179°; C13-N14-O15-H22 180° | 6.0 |
| 4 | O1-C2-N3-C4 0°; C2-N3-C4-N5 0°; O1-C2-C9-C10 0°; N11-C12-C13-N14 0°; C13-N14-O15-H22 0°; hydrogen bond O15-H···N11 1.77 Å | 9.2 |